## Conformers, computed (isolated molecules, atoms numbered as in the SMILES, hydrogens last, from a machine-learned potential, ±0.004 eV)

### C/N=C(/CF)C(C)(C)C

| conformer | shape | relative energy (eV) |
| --- | --- | --- |
| 1 | N2-C3-C4-F5 -118°; N2-C3-C6-C7 -163° | 0.000 |
| 2 | N2-C3-C4-F5 -1°; N2-C3-C6-C7 -47° | 0.117 |

### C[C@H]1C[C@@H](NC(=O)[C@@H]2CCCOC2)N(C(=O)C(N)=O)C1

| conformer | shape | relative energy (eV) |
| --- | --- | --- |
| 1 | C3-C4-N5-C6 -58°; C4-N5-C6-O7 12°; N5-C6-C8-C9 -123°; C4-N14-C15-O16 0°; N14-C15-C17-N18 170°; C6 on C8 equatorial; hydrogen bond N5-H···O16 2.12 Å | 0.000 |
| 2 | C3-C4-N5-C6 -52°; C4-N5-C6-O7 10°; N5-C6-C8-C9 -91°; C4-N14-C15-O16 0°; N14-C15-C17-N18 169°; C6 on C8 equatorial; hydrogen bond N5-H···O16 2.11 Å | 0.012 |
| 3 | C3-C4-N5-C6 -60°; C4-N5-C6-O7 12°; N5-C6-C8-C9 7°; C4-N14-C15-O16 1°; N14-C15-C17-N18 168°; C6 on C8 equatorial; hydrogen bond N5-H···O16 2.11 Å | 0.032 |